Deprotonation enthalpies of C=Cc1ncccc1C(=O)O, calculated (isolated molecules, 298.15 K, ±2 kJ/mol)

{"ion_formed": "C=Cc1ncccc1C(=O)[O-]", "atom": "O", "deprotonation_enthalpy_kj_per_mol": 1397}